Calculated reaction enthalpies from bond strengths (isolated molecules, 298.15 K, bond dissociation enthalpies in kJ/mol, machine-learned potential, ±2 kJ/mol):

c1cc2c(o1)CCCC2 + ClCl (chlorine) → ClC1CCCc2occc21 + Cl (hydrogen chloride); broken C-H in c1cc2c(o1)CCCC2 369.8, Cl-Cl in ClCl (chlorine) 242.0; formed C-Cl in ClC1CCCc2occc21 312.0, H-Cl in Cl (hydrogen chloride) 431.1; ΔH 611.8 - 743.1 = -131.3 kJ/mol

NCN1CCC(F)C1 + Br (hydrogen bromide) → FC1CCN(Br)C1 + CN (methylamine); broken N-C in NCN1CCC(F)C1 307.2, Br-H in Br (hydrogen bromide) 364.7; formed N-Br in FC1CCN(Br)C1 184.6, C-H in CN (methylamine) 387.8; ΔH 671.9 - 572.4 = 99.5 kJ/mol

Sc1ccc(-c2ccccc2)[nH]1 + [H][H] (hydrogen) → c1ccccc1 (benzene) + Sc1ccc[nH]1; broken C-C in Sc1ccc(-c2ccccc2)[nH]1 527.3, H-H in [H][H] (hydrogen) 435.4; formed C-H in c1ccccc1 (benzene) 471.0, C-H in Sc1ccc[nH]1 499.7; ΔH 962.7 - 970.7 = -8.0 kJ/mol

COC(=O)CC(=O)ON=CP(C)C + N (ammonia) → CN (methylamine) + CP(C)C=NOC(=O)CC(=O)O; broken C-O in COC(=O)CC(=O)ON=CP(C)C 371.1, N-H in N (ammonia) 448.6; formed C-N in CN (methylamine) 352.4, O-H in CP(C)C=NOC(=O)CC(=O)O 458.6; ΔH 819.7 - 811.0 = 8.7 kJ/mol